## Calculated conformers of O=C(C[N+](=O)[O-])O/N=C/F (gas phase, atoms numbered as in the SMILES, hydrogens last, ±0.4 kJ/mol)

conformer,shape,ΔE (kJ/mol)
1,O1-C2-C3-N4 0°; C2-C3-N4-O5 90°; O1-C2-O7-N8 180°; C2-O7-N8-C9 180°,0.00
2,O1-C2-C3-N4 -117°; C2-C3-N4-O5 20°; O1-C2-O7-N8 -178°; C2-O7-N8-C9 -172°,0.11
3,O1-C2-C3-N4 -173°; C2-C3-N4-O5 -96°; O1-C2-O7-N8 -1°; C2-O7-N8-C9 175°,1.18
4,O1-C2-C3-N4 -17°; C2-C3-N4-O5 -81°; O1-C2-O7-N8 -9°; C2-O7-N8-C9 154°,3.86